**Acidities (computed, gas phase, 298.15 K, from a machine-learned potential, ±0.02 eV)**

**O=[N+]([O-])OCC=CCO**

ion formed: atom, deprotonation enthalpy (eV)
O=[N+]([O-])OCC=CC[O-]: O, 15.744

**O=C(Cc1ccncc1)OCCl**

O=C([CH-]c1ccncc1)OCCl: C, 14.510